## Bond dissociation enthalpies (computed, isolated molecules, 298.15 K, machine-learned potential, ±0.02 eV)

### CC(=O)Oc1cc(-c2ccccc2)on1

| bond | radicals formed | bond dissociation enthalpy (eV) |
| --- | --- | --- |
| C-C | [CH3] (methyl radical) + O=[C]Oc1cc(-c2ccccc2)on1 | 4.111 |
| C-O | C[C]=O (acetyl radical) + [O]c1cc(-c2ccccc2)on1 | 3.384 |
| C-O | CC([O])=O + [c]1cc(-c2ccccc2)on1 | 4.463 |
| C-C | CC(=O)Oc1c[c]on1 + [c]1ccccc1 (phenyl radical) | 5.495 |
| C-H | [CH2]C(=O)Oc1cc(-c2ccccc2)on1 + [H] (hydrogen atom) | 4.267 |
| C-H | CC(=O)Oc1[c]c(-c2ccccc2)on1 + [H] (hydrogen atom) | 5.256 |
| C-H | CC(=O)Oc1cc(-c2[c]cccc2)on1 + [H] (hydrogen atom) | 4.907 |
| C-H | CC(=O)Oc1cc(-c2c[c]ccc2)on1 + [H] (hydrogen atom) | 4.902 |
| C-H | CC(=O)Oc1cc(-c2cc[c]cc2)on1 + [H] (hydrogen atom) | 4.904 |

### CC(=O)Oc1cc(C(C)=O)no1

| bond | radicals formed | bond dissociation enthalpy (eV) |
| --- | --- | --- |
| C-C | [CH3] (methyl radical) + CC(=O)c1cc(O[C]=O)on1 | 4.195 |
| C-O | C[C]=O (acetyl radical) + CC(=O)c1cc([O])on1 | 2.859 |
| C-O | CC([O])=O + CC(=O)c1c[c]on1 | 4.582 |
| C-C | CC(=O)Oc1c[c]no1 + C[C]=O (acetyl radical) | 4.382 |
| C-C | CC(=O)Oc1cc([C]=O)no1 + [CH3] (methyl radical) | 3.855 |
| C-H | [CH2]C(=O)Oc1cc(C(C)=O)no1 + [H] (hydrogen atom) | 4.261 |
| C-H | CC(=O)Oc1[c]c(C(C)=O)no1 + [H] (hydrogen atom) | 5.360 |
| C-H | [CH2]C(=O)c1cc(OC(C)=O)on1 + [H] (hydrogen atom) | 4.156 |

### CC(=O)Oc1cc(C(N)=O)no1

| bond | radicals formed | bond dissociation enthalpy (eV) |
| --- | --- | --- |
| C-C | [CH3] (methyl radical) + NC(=O)c1cc(O[C]=O)on1 | 4.192 |
| C-O | C[C]=O (acetyl radical) + NC(=O)c1cc([O])on1 | 2.840 |
| C-O | CC([O])=O + NC(=O)c1c[c]on1 | 4.585 |
| C-C | CC(=O)Oc1c[c]no1 + N[C]=O | 4.570 |
| C-N | CC(=O)Oc1cc([C]=O)no1 + [NH2] (amino radical) | 4.493 |
| C-H | [CH2]C(=O)Oc1cc(C(N)=O)no1 + [H] (hydrogen atom) | 4.262 |
| C-H | CC(=O)Oc1[c]c(C(N)=O)no1 + [H] (hydrogen atom) | 5.373 |
| N-H | CC(=O)Oc1cc(C([NH])=O)no1 + [H] (hydrogen atom) | 5.043 |